Proton affinities of NC1CCC(C2CC2)C1 (computed, isolated molecules, 298.15 K, from a machine-learned potential, ±0.02 eV)

ion formed	atom	proton affinity (eV)
[NH3+]C1CCC(C2CC2)C1	N	9.821